# Calculated conformers (isolated molecules, atoms numbered as in the SMILES, hydrogens last, machine-learned potential, ±0.1 kcal/mol)

## C=CCC/N=C/C(F)F

{"conformer": "1", "shape": "C1-C2-C3-C4 114°; C2-C3-C4-N5 65°; C3-C4-N5-C6 -120°; N5-C6-C7-F8 -120°", "delta_e_kcal_per_mol": 0.00}
{"conformer": "2", "shape": "C1-C2-C3-C4 114°; C2-C3-C4-N5 -69°; C3-C4-N5-C6 112°; N5-C6-C7-F8 -122°", "delta_e_kcal_per_mol": 0.02}
{"conformer": "3", "shape": "C1-C2-C3-C4 -109°; C2-C3-C4-N5 71°; C3-C4-N5-C6 -108°; N5-C6-C7-F8 -120°", "delta_e_kcal_per_mol": 0.02}
{"conformer": "4", "shape": "C1-C2-C3-C4 119°; C2-C3-C4-N5 173°; C3-C4-N5-C6 122°; N5-C6-C7-F8 -122°", "delta_e_kcal_per_mol": 0.17}
{"conformer": "5", "shape": "C1-C2-C3-C4 5°; C2-C3-C4-N5 -69°; C3-C4-N5-C6 -117°; N5-C6-C7-F8 -121°", "delta_e_kcal_per_mol": 1.44}

## C=CCC/N=C\C(F)F

{"conformer": "1", "shape": "C1-C2-C3-C4 -104°; C2-C3-C4-N5 74°; C3-C4-N5-C6 -108°; N5-C6-C7-F8 -75°", "delta_e_kcal_per_mol": 0.00}
{"conformer": "2", "shape": "C1-C2-C3-C4 112°; C2-C3-C4-N5 64°; C3-C4-N5-C6 -114°; N5-C6-C7-F8 166°", "delta_e_kcal_per_mol": 0.03}
{"conformer": "3", "shape": "C1-C2-C3-C4 -113°; C2-C3-C4-N5 -174°; C3-C4-N5-C6 -106°; N5-C6-C7-F8 -176°", "delta_e_kcal_per_mol": 0.35}
{"conformer": "4", "shape": "C1-C2-C3-C4 -117°; C2-C3-C4-N5 178°; C3-C4-N5-C6 106°; N5-C6-C7-F8 177°", "delta_e_kcal_per_mol": 0.53}
{"conformer": "5", "shape": "C1-C2-C3-C4 -117°; C2-C3-C4-N5 -173°; C3-C4-N5-C6 -131°; N5-C6-C7-F8 -69°", "delta_e_kcal_per_mol": 0.66}

## C=CCC/N=C/CC(C)=O

{"conformer": "1", "shape": "C1-C2-C3-C4 -120°; C2-C3-C4-N5 68°; C3-C4-N5-C6 -118°; N5-C6-C7-C8 -108°; C6-C7-C8-C9 86°", "delta_e_kcal_per_mol": 0.00}
{"conformer": "2", "shape": "C1-C2-C3-C4 -123°; C2-C3-C4-N5 -68°; C3-C4-N5-C6 113°; N5-C6-C7-C8 115°; C6-C7-C8-C9 -176°", "delta_e_kcal_per_mol": 0.47}
{"conformer": "3", "shape": "C1-C2-C3-C4 -116°; C2-C3-C4-N5 68°; C3-C4-N5-C6 -113°; N5-C6-C7-C8 -128°; C6-C7-C8-C9 163°", "delta_e_kcal_per_mol": 0.77}
{"conformer": "4", "shape": "C1-C2-C3-C4 -115°; C2-C3-C4-N5 -174°; C3-C4-N5-C6 -117°; N5-C6-C7-C8 107°; C6-C7-C8-C9 -86°", "delta_e_kcal_per_mol": 0.87}
{"conformer": "5", "shape": "C1-C2-C3-C4 -116°; C2-C3-C4-N5 180°; C3-C4-N5-C6 119°; N5-C6-C7-C8 104°; C6-C7-C8-C9 -84°", "delta_e_kcal_per_mol": 0.91}

## C=CCC/N=C\CC(C)=O

{"conformer": "1", "shape": "C1-C2-C3-C4 -113°; C2-C3-C4-N5 71°; C3-C4-N5-C6 -121°; N5-C6-C7-C8 83°; C6-C7-C8-C9 58°", "delta_e_kcal_per_mol": 0.00}
{"conformer": "2", "shape": "C1-C2-C3-C4 -116°; C2-C3-C4-N5 -63°; C3-C4-N5-C6 139°; N5-C6-C7-C8 -110°; C6-C7-C8-C9 92°", "delta_e_kcal_per_mol": 0.65}
{"conformer": "3", "shape": "C1-C2-C3-C4 -103°; C2-C3-C4-N5 75°; C3-C4-N5-C6 -98°; N5-C6-C7-C8 128°; C6-C7-C8-C9 -157°", "delta_e_kcal_per_mol": 0.72}
{"conformer": "4", "shape": "C1-C2-C3-C4 116°; C2-C3-C4-N5 178°; C3-C4-N5-C6 178°; N5-C6-C7-C8 -112°; C6-C7-C8-C9 78°", "delta_e_kcal_per_mol": 1.53}

## C=CCC/N=C/COC

{"conformer": "1", "shape": "C1-C2-C3-C4 -118°; C2-C3-C4-N5 69°; C3-C4-N5-C6 -116°; N5-C6-C7-O8 -130°; C6-C7-O8-C9 71°", "delta_e_kcal_per_mol": 0.00}
{"conformer": "2", "shape": "C1-C2-C3-C4 114°; C2-C3-C4-N5 -70°; C3-C4-N5-C6 111°; N5-C6-C7-O8 -142°; C6-C7-O8-C9 -179°", "delta_e_kcal_per_mol": 0.51}
{"conformer": "3", "shape": "C1-C2-C3-C4 -118°; C2-C3-C4-N5 -176°; C3-C4-N5-C6 -119°; N5-C6-C7-O8 -129°; C6-C7-O8-C9 73°", "delta_e_kcal_per_mol": 0.60}
{"conformer": "4", "shape": "C1-C2-C3-C4 118°; C2-C3-C4-N5 -179°; C3-C4-N5-C6 -119°; N5-C6-C7-O8 -137°; C6-C7-O8-C9 -177°", "delta_e_kcal_per_mol": 0.80}
{"conformer": "5", "shape": "C1-C2-C3-C4 -117°; C2-C3-C4-N5 -179°; C3-C4-N5-C6 119°; N5-C6-C7-O8 -140°; C6-C7-O8-C9 -178°", "delta_e_kcal_per_mol": 0.85}

## C=CCC/N=C/N

{"conformer": "1", "shape": "C1-C2-C3-C4 117°; C2-C3-C4-N5 64°; C3-C4-N5-C6 -122°; N5-C6-N7-H16 -15°", "delta_e_kcal_per_mol": 0.00}
{"conformer": "2", "shape": "C1-C2-C3-C4 -115°; C2-C3-C4-N5 70°; C3-C4-N5-C6 -116°; N5-C6-N7-H16 -16°", "delta_e_kcal_per_mol": 0.23}
{"conformer": "3", "shape": "C1-C2-C3-C4 0°; C2-C3-C4-N5 -177°; C3-C4-N5-C6 -118°; N5-C6-N7-H16 153°", "delta_e_kcal_per_mol": 0.74}
{"conformer": "4", "shape": "C1-C2-C3-C4 -1°; C2-C3-C4-N5 178°; C3-C4-N5-C6 122°; N5-C6-N7-H16 15°", "delta_e_kcal_per_mol": 0.76}
{"conformer": "5", "shape": "C1-C2-C3-C4 126°; C2-C3-C4-N5 -62°; C3-C4-N5-C6 -116°; N5-C6-N7-H16 15°", "delta_e_kcal_per_mol": 1.27}